Computed conformers (gas phase, atoms numbered as in the SMILES, hydrogens last, from a machine-learned potential, ±0.4 kJ/mol):

**N#C[C@@H]1CC[C@@H](C(=O)O[C@@H]2CC[C@@H]2NO)C1**

conformer: shape | ΔE (kJ/mol)
1: C5-C6-C7-O8 14°; C6-C7-O9-C10 -172°; C7-O9-C10-C11 179°; C12-C13-N14-O15 -34°; C13-N14-O15-H30 -106° | 0.00
2: C5-C6-C7-O8 5°; C6-C7-O9-C10 -180°; C7-O9-C10-C11 168°; C12-C13-N14-O15 -56°; C13-N14-O15-H30 124° | 1.18
3: C5-C6-C7-O8 94°; C6-C7-O9-C10 -179°; C7-O9-C10-C11 173°; C12-C13-N14-O15 -55°; C13-N14-O15-H30 127° | 1.48
4: C5-C6-C7-O8 96°; C6-C7-O9-C10 174°; C7-O9-C10-C11 -74°; C12-C13-N14-O15 86°; C13-N14-O15-H30 -127° | 3.11
5: C5-C6-C7-O8 56°; C6-C7-O9-C10 180°; C7-O9-C10-C11 -75°; C12-C13-N14-O15 179°; C13-N14-O15-H30 101° | 4.45

**N#C[C@@H]1CC[C@@H](C(=O)O[C@@H]2CC[C@H]2NO)C1**

1: C5-C6-C7-O8 93°; C6-C7-O9-C10 178°; C7-O9-C10-C11 -170°; C12-C13-N14-O15 -174°; C13-N14-O15-H30 -93°; hydrogen bond O15-H···O8 2.08 Å | 0.00
2: C5-C6-C7-O8 98°; C6-C7-O9-C10 178°; C7-O9-C10-C11 -165°; C12-C13-N14-O15 53°; C13-N14-O15-H30 102° | 2.46
3: C5-C6-C7-O8 62°; C6-C7-O9-C10 179°; C7-O9-C10-C11 171°; C12-C13-N14-O15 -83°; C13-N14-O15-H30 124°; hydrogen bond N14-H···O8 2.23 Å | 2.84
4: C5-C6-C7-O8 95°; C6-C7-O9-C10 175°; C7-O9-C10-C11 -76°; C12-C13-N14-O15 64°; C13-N14-O15-H30 -126° | 4.47
5: C5-C6-C7-O8 -125°; C6-C7-O9-C10 179°; C7-O9-C10-C11 172°; C12-C13-N14-O15 -83°; C13-N14-O15-H30 125°; hydrogen bond N14-H···O8 2.24 Å | 5.59